Enthalpies of isomers of C12H13N3O4 (computed, gas phase, 298.15 K, ±0.8 kcal/mol)

isomer: ΔH relative to the lowest isomer listed (kcal/mol)
- O=[N+]([O-])c1ccc([N+](=O)[O-])c(/C=C/[C@H]2CCCN2)c1: 113.5
- COc1cnc(C=O)nc1Oc1nocc1C(C)C: 33.1
- CC(=O)N[C@H](COc1ccccc1)Oc1conn1: 22.7
- Cc1cccc(N[C@H](Cc2onnc2O)OC=O)c1: 9.9
- COCC(=O)c1c[nH]c(Oc2cnccc2CO)n1: 0.0